Conformers of C=CC[C@H](C#N)COC(F)(F)F, calculated (gas phase, atoms numbered as in the SMILES, hydrogens last, ±0.1 kcal/mol)

{"conformer": "1", "shape": "C1-C2-C3-C4 113°; C2-C3-C4-C5 59°; C3-C4-C7-O8 -58°; C4-C7-O8-C9 -101°; C7-O8-C9-F10 57°", "relative_energy_kcal_per_mol": 0.00}
{"conformer": "2", "shape": "C1-C2-C3-C4 -116°; C2-C3-C4-C5 -61°; C3-C4-C7-O8 -64°; C4-C7-O8-C9 179°; C7-O8-C9-F10 -61°", "relative_energy_kcal_per_mol": 0.04}
{"conformer": "3", "shape": "C1-C2-C3-C4 -115°; C2-C3-C4-C5 -174°; C3-C4-C7-O8 58°; C4-C7-O8-C9 -177°; C7-O8-C9-F10 -180°", "relative_energy_kcal_per_mol": 0.14}
{"conformer": "4", "shape": "C1-C2-C3-C4 113°; C2-C3-C4-C5 -64°; C3-C4-C7-O8 -65°; C4-C7-O8-C9 179°; C7-O8-C9-F10 -61°", "relative_energy_kcal_per_mol": 0.33}
{"conformer": "5", "shape": "C1-C2-C3-C4 -103°; C2-C3-C4-C5 68°; C3-C4-C7-O8 -58°; C4-C7-O8-C9 176°; C7-O8-C9-F10 -61°", "relative_energy_kcal_per_mol": 0.36}